Calculated conformers (isolated molecules, atoms numbered as in the SMILES, hydrogens last, ±0.1 kcal/mol)

C=C(C)[C@@H](C#N)CF

conformer	shape	ΔE (kcal/mol)
1	C1-C2-C4-C5 120°; C2-C4-C7-F8 60°	0.00
2	C1-C2-C4-C5 -16°; C2-C4-C7-F8 68°	0.32
3	C1-C2-C4-C5 -2°; C2-C4-C7-F8 -57°	0.65

16
C=C(C)[C@@H](C#N)CF conformer 1, 0.00 kcal/mol
C -0.298 1.966 -0.447
C -0.375 0.696 -0.055
C -1.672 -0.039 0.091
C 0.893 -0.072 0.257
C 0.892 -0.535 1.651
N 0.870 -0.933 2.737
C 1.085 -1.296 -0.637
F 1.139 -0.882 -1.950
H -1.190 2.531 -0.679
H 0.653 2.470 -0.550
H -1.755 -0.841 -0.644
H -1.758 -0.491 1.081
H -2.511 0.636 -0.054
H 1.752 0.586 0.122
H 0.257 -1.995 -0.529
H 2.019 -1.801 -0.396

16
C=C(C)[C@@H](C#N)CF conformer 2, 0.32 kcal/mol
C -0.786 -1.614 0.523
C -0.372 -0.347 0.560
C -1.075 0.707 1.363
C 0.846 0.118 -0.218
C 1.686 -1.000 -0.655
N 2.335 -1.873 -1.045
C 0.493 0.929 -1.469
F -0.064 2.137 -1.098
H -1.664 -1.916 1.075
H -0.263 -2.374 -0.041
H -1.903 0.271 1.917
H -1.458 1.502 0.725
H -0.389 1.171 2.073
H 1.458 0.760 0.421
H -0.231 0.390 -2.078
H 1.388 1.138 -2.052

16
C=C(C)[C@@H](C#N)CF conformer 3, 0.65 kcal/mol
C 1.139 0.434 1.479
C 0.351 -0.231 0.636
C 0.494 -1.703 0.389
C -0.765 0.447 -0.135
C -0.899 1.868 0.195
N -1.021 2.990 0.444
C -0.628 0.274 -1.645
F 0.588 0.765 -2.068
H 1.916 -0.085 2.022
H 1.034 1.496 1.644
H 1.215 -2.134 1.078
H -0.459 -2.220 0.521
H 0.838 -1.904 -0.626
H -1.712 -0.033 0.137
H -0.676 -0.782 -1.906
H -1.415 0.816 -2.166

C=C(C)[C@@H](C#N)Cc1ccc(C(F)(F)F)cc1

conformer	shape	ΔE (kcal/mol)
1	C1-C2-C4-C5 -15°; C2-C4-C7-C8 -60°; C4-C7-C8-C9 96°; C10-C11-C12-F13 129°	0.00
2	C1-C2-C4-C5 128°; C2-C4-C7-C8 64°; C4-C7-C8-C9 81°; C10-C11-C12-F13 31°	0.06
3	C1-C2-C4-C5 125°; C2-C4-C7-C8 172°; C4-C7-C8-C9 -89°; C10-C11-C12-F13 144°	0.06
4	C1-C2-C4-C5 -119°; C2-C4-C7-C8 174°; C4-C7-C8-C9 92°; C10-C11-C12-F13 150°	0.61
5	C1-C2-C4-C5 -39°; C2-C4-C7-C8 58°; C4-C7-C8-C9 -98°; C10-C11-C12-F13 -148°	0.72

C=C(C)[C@@H](C#N)Cc1ccc(F)cc1

conformer	shape	ΔE (kcal/mol)
1	C1-C2-C4-C5 -16°; C2-C4-C7-C8 -61°; C4-C7-C8-C9 92°	0.00
2	C1-C2-C4-C5 126°; C2-C4-C7-C8 173°; C4-C7-C8-C9 -87°	0.04
3	C1-C2-C4-C5 128°; C2-C4-C7-C8 64°; C4-C7-C8-C9 81°	0.06
4	C1-C2-C4-C5 150°; C2-C4-C7-C8 -57°; C4-C7-C8-C9 96°	0.25

C=C(C)C[C@@H](Br)C#N

conformer	shape	ΔE (kcal/mol)
1	C1-C2-C4-C5 -125°; C2-C4-C5-Br6 60°	0.00
2	C1-C2-C4-C5 107°; C2-C4-C5-Br6 175°	0.10
3	C1-C2-C4-C5 -5°; C2-C4-C5-Br6 172°	0.61
4	C1-C2-C4-C5 122°; C2-C4-C5-Br6 -53°	0.83
5	C1-C2-C4-C5 8°; C2-C4-C5-Br6 71°	0.94

16
C=C(C)C[C@@H](Br)C#N conformer 1, 0.00 kcal/mol
C 0.277 0.919 1.939
C 0.066 0.744 0.634
C 0.590 1.693 -0.402
C -0.738 -0.425 0.140
C -0.004 -1.280 -0.893
Br 1.647 -2.018 -0.163
C -0.838 -2.381 -1.356
N -1.538 -3.230 -1.712
H -0.097 0.212 2.666
H 0.831 1.771 2.307
H -0.206 2.021 -1.072
H 1.358 1.216 -1.016
H 1.034 2.569 0.063
H -1.044 -1.059 0.970
H -1.646 -0.064 -0.355
H 0.308 -0.690 -1.750

16
C=C(C)C[C@@H](Br)C#N conformer 2, 0.10 kcal/mol
C -0.909 -1.545 -0.740
C -0.721 -0.487 0.050
C -1.757 0.583 0.227
C 0.569 -0.311 0.807
C 1.423 0.807 0.206
Br 3.006 1.118 1.303
C 1.854 0.498 -1.152
N 2.172 0.231 -2.231
H -1.830 -1.674 -1.292
H -0.145 -2.300 -0.859
H -1.400 1.551 -0.130
H -2.009 0.705 1.282
H -2.665 0.342 -0.320
H 0.368 -0.043 1.845
H 1.149 -1.232 0.801
H 0.895 1.756 0.203

16
C=C(C)C[C@@H](Br)C#N conformer 3, 0.61 kcal/mol
C 1.294 0.076 1.007
C 0.663 0.446 -0.108
C 1.364 1.186 -1.209
C -0.794 0.184 -0.384
C -1.512 -0.650 0.666
Br -3.429 -0.668 0.299
C -1.049 -2.032 0.708
N -0.667 -3.123 0.734
H 2.341 0.307 1.144
H 0.814 -0.474 1.803
H 2.397 1.398 -0.943
H 1.357 0.600 -2.129
H 0.860 2.129 -1.425
H -1.317 1.139 -0.464
H -0.901 -0.306 -1.354
H -1.422 -0.210 1.655

16
C=C(C)C[C@@H](Br)C#N conformer 4, 0.83 kcal/mol
C 1.113 -1.847 0.065
C 0.255 -0.858 -0.189
C -0.034 -0.390 -1.584
C -0.473 -0.192 0.946
C -0.277 1.321 1.082
Br 1.611 1.802 1.127
C -0.937 2.102 0.041
N -1.501 2.711 -0.764
H 1.324 -2.162 1.078
H 1.628 -2.359 -0.735
H 0.436 -1.047 -2.312
H -1.107 -0.361 -1.778
H 0.343 0.621 -1.747
H -0.162 -0.641 1.888
H -1.551 -0.352 0.840
H -0.668 1.653 2.040

C=C(C)C[C@@H](C#N)C(C)=O

conformer	shape	ΔE (kcal/mol)
1	C1-C2-C4-C5 -100°; C2-C4-C5-C6 -68°; C4-C5-C8-C9 -109°	0.00
2	C1-C2-C4-C5 -116°; C2-C4-C5-C6 59°; C4-C5-C8-C9 -102°	0.10
3	C1-C2-C4-C5 -115°; C2-C4-C5-C6 59°; C4-C5-C8-C9 -164°	0.12
4	C1-C2-C4-C5 1°; C2-C4-C5-C6 68°; C4-C5-C8-C9 -166°	0.27
5	C1-C2-C4-C5 -7°; C2-C4-C5-C6 177°; C4-C5-C8-C9 -50°	0.59

C=C(C)C[C@@H](C#N)Oc1ccccc1

conformer	shape	ΔE (kcal/mol)
1	C1-C2-C4-C5 127°; C2-C4-C5-C6 178°; C4-C5-O8-C9 164°; C5-O8-C9-C10 7°	0.00
2	C1-C2-C4-C5 -109°; C2-C4-C5-C6 63°; C4-C5-O8-C9 165°; C5-O8-C9-C10 8°	0.22
3	C1-C2-C4-C5 1°; C2-C4-C5-C6 168°; C4-C5-O8-C9 160°; C5-O8-C9-C10 -167°	0.34
4	C1-C2-C4-C5 3°; C2-C4-C5-C6 67°; C4-C5-O8-C9 166°; C5-O8-C9-C10 5°	0.72
5	C1-C2-C4-C5 111°; C2-C4-C5-C6 -52°; C4-C5-O8-C9 164°; C5-O8-C9-C10 8°	0.79